Proton affinities, computed (gas phase, 298.15 K, ±0.4 kcal/mol):

C=CCOC#N:

{"ion_formed": "C=CCOC#[NH+]", "atom": "N", "proton_affinity_kcal_per_mol": 197.0}

C=CC(C#N)OC(C)=N:

{"ion_formed": "C=CC(C#N)OC(C)=[NH2+]", "atom": "N", "proton_affinity_kcal_per_mol": 217.0}
{"ion_formed": "C=CC(C#N)[OH+]C(C)=N", "atom": "O", "proton_affinity_kcal_per_mol": 176.4}